# Conformers, calculated (isolated molecules, atoms numbered as in the SMILES, hydrogens last, machine-learned potential, ±0.1 kcal/mol)

## O=C(Oc1ccno1)[C@H]1CS[C@@H]2COCC[C@@H]2C1

conformer	shape	relative energy (kcal/mol)
1	O1-C2-O3-C4 -1°; C2-O3-C4-C5 -4°; O1-C2-C9-C10 -19°; C2 on C9 equatorial; C13 on C12 equatorial; C16 on C17 axial; S11 on C12 axial; C18 on C17 equatorial	0.00
2	O1-C2-O3-C4 2°; C2-O3-C4-C5 -2°; O1-C2-C9-C10 -111°; C2 on C9 equatorial; C13 on C12 equatorial; C16 on C17 axial; S11 on C12 axial; C18 on C17 equatorial	0.24
3	O1-C2-O3-C4 -6°; C2-O3-C4-C5 101°; O1-C2-C9-C10 -18°; C2 on C9 equatorial; C13 on C12 equatorial; C16 on C17 axial; S11 on C12 axial; C18 on C17 equatorial	1.23
4	O1-C2-O3-C4 0°; C2-O3-C4-C5 -1°; O1-C2-C9-C10 66°; C2 on C9 equatorial; C13 on C12 equatorial; C16 on C17 axial; S11 on C12 axial; C18 on C17 equatorial	1.51

## O=C(Oc1ccns1)c1ccnc(C(F)F)n1

conformer	shape	relative energy (kcal/mol)
1	O1-C2-O3-C4 0°; C2-O3-C4-C5 179°; O1-C2-C9-C10 -2°; N12-C13-C14-F15 -124°	0.00
2	O1-C2-O3-C4 0°; C2-O3-C4-C5 179°; O1-C2-C9-C10 -1°; N12-C13-C14-F15 57°	0.03
3	O1-C2-O3-C4 0°; C2-O3-C4-C5 -1°; O1-C2-C9-C10 1°; N12-C13-C14-F15 58°	2.60
4	O1-C2-O3-C4 0°; C2-O3-C4-C5 -3°; O1-C2-C9-C10 -1°; N12-C13-C14-F15 -122°	2.69

## O=C(Oc1ccoc1)[C@H]1CNCCCS1

conformer	shape	relative energy (kcal/mol)
1	O1-C2-O3-C4 -3°; C2-O3-C4-C5 -178°; O1-C2-C9-C10 -35°	0.00
2	O1-C2-O3-C4 -6°; C2-O3-C4-C5 -48°; O1-C2-C9-C10 -36°	1.42
3	O1-C2-O3-C4 2°; C2-O3-C4-C5 178°; O1-C2-C9-C10 102°	1.48
4	O1-C2-O3-C4 -3°; C2-O3-C4-C5 -179°; O1-C2-C9-C10 -44°	1.65
5	O1-C2-O3-C4 2°; C2-O3-C4-C5 -39°; O1-C2-C9-C10 104°	3.05

## O=C(Oc1ccoc1)c1ccccc1Cc1ccccn1

conformer	shape	relative energy (kcal/mol)
1	O1-C2-O3-C4 4°; C2-O3-C4-C5 173°; O1-C2-C9-C10 12°; C13-C14-C15-C16 -113°; C14-C15-C16-C17 25°	0.00
2	O1-C2-O3-C4 -2°; C2-O3-C4-C5 -180°; O1-C2-C9-C10 152°; C13-C14-C15-C16 -74°; C14-C15-C16-C17 -94°	0.22
3	O1-C2-O3-C4 2°; C2-O3-C4-C5 -180°; O1-C2-C9-C10 -157°; C13-C14-C15-C16 -97°; C14-C15-C16-C17 -111°	0.41
4	O1-C2-O3-C4 0°; C2-O3-C4-C5 -175°; O1-C2-C9-C10 -148°; C13-C14-C15-C16 -101°; C14-C15-C16-C17 -113°	0.44
5	O1-C2-O3-C4 2°; C2-O3-C4-C5 -179°; O1-C2-C9-C10 -153°; C13-C14-C15-C16 -26°; C14-C15-C16-C17 -83°	1.81

## O=C(Oc1ccon1)[C@H]1CC[C@H]2CCSC[C@H]2C1

conformer	shape	relative energy (kcal/mol)
1	O1-C2-O3-C4 -3°; C2-O3-C4-C5 37°; O1-C2-C9-C10 10°	0.00
2	O1-C2-O3-C4 -2°; C2-O3-C4-C5 -25°; O1-C2-C9-C10 10°	0.09
3	O1-C2-O3-C4 2°; C2-O3-C4-C5 -35°; O1-C2-C9-C10 -100°	0.94
4	O1-C2-O3-C4 2°; C2-O3-C4-C5 -45°; O1-C2-C9-C10 -98°	1.00
5	O1-C2-O3-C4 2°; C2-O3-C4-C5 -25°; O1-C2-C9-C10 -95°	1.47

## O=C(Oc1ccon1)[C@H]1CC[C@H]2CCSC[C@@H]2C1

conformer	shape	relative energy (kcal/mol)
1	O1-C2-O3-C4 2°; C2-O3-C4-C5 31°; O1-C2-C9-C10 -97°	0.00
2	O1-C2-O3-C4 -2°; C2-O3-C4-C5 -22°; O1-C2-C9-C10 -11°	0.12
3	O1-C2-O3-C4 -2°; C2-O3-C4-C5 20°; O1-C2-C9-C10 -14°	0.12
4	O1-C2-O3-C4 1°; C2-O3-C4-C5 38°; O1-C2-C9-C10 133°	0.69